Reaction thermochemistry, calculated (isolated molecules, 298.15 K, from a machine-learned potential, ±0.03 eV):

| reaction | type | reaction enthalpy (eV) | ΔG (eV) |
| --- | --- | --- | --- |
| COP(=O)(O)OCc1ccc(C(F)(F)F)cc1 + nitric acid, O[N+](=O)[O-] = COP(=O)(O)OCc1ccc(C(F)(F)F)c([N+](=O)[O-])c1 + water, O | nitration of the aromatic ring with nitric acid | -0.947 | -0.853 |
| COP(=O)(O)OCc1ccc(C(F)(F)F)cc1 + chlorine, ClCl = O=P(O)(OCCl)OCc1ccc(C(F)(F)F)cc1 + hydrogen chloride, Cl | chlorination of a saturated carbon | -1.198 | -1.133 |
| COP(=O)(O)OCc1ccc(C(F)(F)F)cc1 + nitric acid, O[N+](=O)[O-] = COP(=O)(O)OCc1ccc(C(F)(F)F)cc1[N+](=O)[O-] + water, O | nitration of the aromatic ring with nitric acid | -1.123 | -1.038 |
| COP(=O)(O)OCc1ccc(C(F)(F)F)cc1 + methane, C = COP(=O)(O)OC + Cc1ccc(C(F)(F)F)cc1 | exchange of groups with methane | 0.176 | 0.003 |
| COP(=O)(O)OCc1ccc(C(F)(F)F)cc1 + chlorine, ClCl = COP(=O)(O)OC(Cl)c1ccc(C(F)(F)F)cc1 + hydrogen chloride, Cl | chlorination of a saturated carbon | -1.236 | -1.199 |
| COP(=O)(O)OCc1ccc(C(F)(F)F)cc1 + chlorine, ClCl = COP(=O)(O)OCc1ccc(C(F)(F)F)cc1Cl + hydrogen chloride, Cl | chlorination of the aromatic ring | -1.225 | -1.193 |
| COP(=O)(O)OCc1ccc(C(F)(F)F)cc1 + chlorine, ClCl = COP(=O)(O)OCc1ccc(C(F)(F)F)c(Cl)c1 + hydrogen chloride, Cl | chlorination of the aromatic ring | -1.129 | -1.086 |
| COP(=O)(O)OCc1ccc(C(F)(F)F)cc1 + methane, C = COP(=O)(O)OCc1ccc(C)cc1 + fluoroform, FC(F)F | exchange of groups with methane | 0.205 | 0.097 |
| COP(=O)(O)OCc1ccc(F)cc1 + water, O = methanol, CO + O=P(O)(O)OCc1ccc(F)cc1 | hydrolysis of the phosphate | 0.150 | 0.089 |
| COP(=O)(O)OCc1ccc(F)cc1 + chlorine, ClCl = COP(=O)(O)OCc1ccc(F)cc1Cl + hydrogen chloride, Cl | chlorination of the aromatic ring | -1.221 | -1.200 |
| COP(=O)(O)OCc1ccc(F)cc1 + water, O = methyl phosphate, COP(=O)(O)O + OCc1ccc(F)cc1 | hydrolysis of the phosphate | 0.173 | 0.055 |
| COP(=O)(O)OCc1ccc(F)cc1 + nitric acid, O[N+](=O)[O-] = COP(=O)(O)OCc1ccc(F)c([N+](=O)[O-])c1 + water, O | nitration of the aromatic ring with nitric acid | -1.008 | -0.937 |
| COP(=O)(O)OCc1ccc(F)cc1 + chlorine, ClCl = O=P(O)(OCCl)OCc1ccc(F)cc1 + hydrogen chloride, Cl | chlorination of a saturated carbon | -1.171 | -1.113 |
| COP(=O)(O)OCc1ccc(F)cc1 + chlorine, ClCl = COP(=O)(O)OC(Cl)c1ccc(F)cc1 + hydrogen chloride, Cl | chlorination of a saturated carbon | -1.250 | -1.225 |
| COP(=O)(O)OCc1ccc(F)cc1 + chlorine, ClCl = COP(=O)(O)OCc1ccc(F)c(Cl)c1 + hydrogen chloride, Cl | chlorination of the aromatic ring | -1.158 | -1.124 |
| COP(=O)(O)OCc1ccc(F)cc1 + methane, C = COP(=O)(O)OC + Cc1ccc(F)cc1 | exchange of groups with methane | 0.205 | 0.034 |
| COP(=O)(O)OCc1ccco1 + chlorine, ClCl = COP(=O)(O)OCc1cc(Cl)co1 + hydrogen chloride, Cl | chlorination of the aromatic ring | -1.118 | -1.088 |
| COP(=O)(O)OCc1ccco1 + methane, C = COP(=O)(O)OC + 2-methylfuran, Cc1ccco1 | exchange of groups with methane | 0.147 | 0.020 |
| COP(=O)(O)OCc1ccco1 + water, O = methanol, CO + O=P(O)(O)OCc1ccco1 | hydrolysis of the phosphate | 0.152 | 0.137 |
| COP(=O)(O)OCc1ccco1 + water, O = methyl phosphate, COP(=O)(O)O + furfuryl alcohol, OCc1ccco1 | hydrolysis of the phosphate | 0.127 | 0.034 |
| COP(=O)(O)OCc1ccco1 + chlorine, ClCl = O=P(O)(OCCl)OCc1ccco1 + hydrogen chloride, Cl | chlorination of a saturated carbon | -1.159 | -1.112 |
| COP(=O)(O)OCc1ccco1 + nitric acid, O[N+](=O)[O-] = COP(=O)(O)OCc1occc1[N+](=O)[O-] + water, O | nitration of the aromatic ring with nitric acid | -1.169 | -1.059 |
| COP(=O)(O)OCc1ccco1 + chlorine, ClCl = COP(=O)(O)OCc1ccc(Cl)o1 + hydrogen chloride, Cl | chlorination of the aromatic ring | -1.141 | -1.098 |
| COP(=O)(O)OCc1ccco1 + chlorine, ClCl = COP(=O)(O)OC(Cl)c1ccco1 + hydrogen chloride, Cl | chlorination of a saturated carbon | -1.183 | -1.159 |
| C#CCCOP(=O)(O)OP(=O)(O)O + water, O = (2-hydroxyethyl)acetylene, C#CCCO + O=P(O)(O)OP(=O)(O)O | hydrolysis of the phosphate | 0.018 | -0.046 |
| C#CCCOP(=O)(O)OP(=O)(O)O + methane, C = ethylacetylene, C#CCC + COP(=O)(O)OP(=O)(O)O | exchange of groups with methane | 0.168 | 0.036 |
| C#CCCOP(=O)(O)OP(=O)(O)O + methane, C = acetylene, C#C + CCCOP(=O)(O)OP(=O)(O)O | exchange of groups with methane | 0.197 | 0.176 |
| C#CCCOP(=O)(O)OP(=O)(O)O + chlorine, ClCl = C#CC(Cl)COP(=O)(O)OP(=O)(O)O + hydrogen chloride, Cl | chlorination of a saturated carbon | -1.034 | -1.033 |
| C#CCCOP(=O)(O)OP(=O)(O)O + hydrogen, [H][H] = C=CCCOP(=O)(O)OP(=O)(O)O | hydrogenation of the C#C bond to C=C | -1.813 | -1.437 |
| C#CCCOP(=O)(O)OP(=O)(O)O + chlorine, ClCl = C#CCC(Cl)OP(=O)(O)OP(=O)(O)O + hydrogen chloride, Cl | chlorination of a saturated carbon | -1.266 | -1.232 |